Effects of one substituent (computed, gas phase, 298.15 K, machine-learned potential, ±0.02 eV)

Bond dissociation enthalpy:

{"substituent": "methylthio", "molecule": "CSCNS(=O)(=O)CC(F)(F)F", "product": "CSC[NH] + O=[S](=O)CC(F)(F)F", "bond_dissociation_enthalpy_ev": 3.320}
{"substituent": "tert-butyl", "molecule": "CC(C)(C)CNS(=O)(=O)CC(F)(F)F", "product": "CC(C)(C)C[NH] + O=[S](=O)CC(F)(F)F", "bond_dissociation_enthalpy_ev": 3.343}
{"substituent": "vinyl", "molecule": "C=CCNS(=O)(=O)CC(F)(F)F", "product": "C=CC[NH] + O=[S](=O)CC(F)(F)F", "bond_dissociation_enthalpy_ev": 3.345}
{"substituent": "aminomethyl", "molecule": "NCCNS(=O)(=O)CC(F)(F)F", "product": "[NH]CCN + O=[S](=O)CC(F)(F)F", "bond_dissociation_enthalpy_ev": 3.382}
{"substituent": "acetamido", "molecule": "CC(=O)NCNS(=O)(=O)CC(F)(F)F", "product": "CC(=O)NC[NH] + O=[S](=O)CC(F)(F)F", "bond_dissociation_enthalpy_ev": 3.409}

Deprotonation enthalpy:

{"substituent": "carboxy", "molecule": "COC(=O)CNC(=O)OCC(=O)O", "product": "COC(=O)C[N-]C(=O)OCC(=O)O", "deprotonation_enthalpy_ev": 14.710}
{"substituent": "cyano", "molecule": "COC(=O)CNC(=O)OCC#N", "product": "COC(=O)C[N-]C(=O)OCC#N", "deprotonation_enthalpy_ev": 14.979}
{"substituent": "chloro", "molecule": "COC(=O)CNC(=O)OCCl", "product": "COC(=O)C[N-]C(=O)OCCl", "deprotonation_enthalpy_ev": 15.104}
{"substituent": "methoxy", "molecule": "COCOC(=O)NCC(=O)OC", "product": "COCOC(=O)[N-]CC(=O)OC", "deprotonation_enthalpy_ev": 15.195}
{"substituent": "methyl", "molecule": "CCOC(=O)NCC(=O)OC", "product": "CCOC(=O)[N-]CC(=O)OC", "deprotonation_enthalpy_ev": 15.469}

Hydrolysis of the C(=O)-O bond with O:

{"substituent": "amino", "molecule": "Nc1cccc(C(=O)OCC2CC2)c1", "product": "Nc1cccc(C(=O)O)c1 + OCC1CC1", "reaction_enthalpy_ev": 0.181}
{"substituent": "isopropyl", "molecule": "CC(C)c1cccc(C(=O)OCC2CC2)c1", "product": "CC(C)c1cccc(C(=O)O)c1 + OCC1CC1", "reaction_enthalpy_ev": 0.182}
{"substituent": "chloro", "molecule": "O=C(OCC1CC1)c1cccc(Cl)c1", "product": "O=C(O)c1cccc(Cl)c1 + OCC1CC1", "reaction_enthalpy_ev": 0.197}
{"substituent": "trifluoromethyl", "molecule": "O=C(OCC1CC1)c1cccc(C(F)(F)F)c1", "product": "O=C(O)c1cccc(C(F)(F)F)c1 + OCC1CC1", "reaction_enthalpy_ev": 0.203}
{"substituent": "nitro", "molecule": "O=C(OCC1CC1)c1cccc([N+](=O)[O-])c1", "product": "O=C(O)c1cccc([N+](=O)[O-])c1 + OCC1CC1", "reaction_enthalpy_ev": 0.213}